Calculated bond dissociation enthalpy by substituent (gas phase, 298.15 K, ±2 kJ/mol):

{"substituent": "dimethylamino", "molecule": "CSc1cccc(OCN(C)C)c1", "product": "CSc1cc[c]c(OCN(C)C)c1 + [H]", "bond_dissociation_enthalpy_kj_per_mol": 471.4}
{"substituent": "methylthio", "molecule": "CSCOc1cccc(SC)c1", "product": "CSCOc1[c]ccc(SC)c1 + [H]", "bond_dissociation_enthalpy_kj_per_mol": 471.4}
{"substituent": "mercapto", "molecule": "CSc1cccc(OCS)c1", "product": "CSc1cc[c]c(OCS)c1 + [H]", "bond_dissociation_enthalpy_kj_per_mol": 471.7}
{"substituent": "carboxy", "molecule": "CSc1cccc(OCC(=O)O)c1", "product": "CSc1cc[c]c(OCC(=O)O)c1 + [H]", "bond_dissociation_enthalpy_kj_per_mol": 472.6}
{"substituent": "amino", "molecule": "CSc1cccc(OCN)c1", "product": "CSc1cc[c]c(OCN)c1 + [H]", "bond_dissociation_enthalpy_kj_per_mol": 473.0}
{"substituent": "aminomethyl", "molecule": "CSc1cccc(OCCN)c1", "product": "CSc1cc[c]c(OCCN)c1 + [H]", "bond_dissociation_enthalpy_kj_per_mol": 473.4}
{"substituent": "cyclopropyl", "molecule": "CSc1cccc(OCC2CC2)c1", "product": "CSc1cc[c]c(OCC2CC2)c1 + [H]", "bond_dissociation_enthalpy_kj_per_mol": 473.7}
{"substituent": "formyl", "molecule": "CSc1cccc(OCC=O)c1", "product": "CSc1cc[c]c(OCC=O)c1 + [H]", "bond_dissociation_enthalpy_kj_per_mol": 473.8}
{"substituent": "phenyl", "molecule": "CSc1cccc(OCc2ccccc2)c1", "product": "CSc1cc[c]c(OCc2ccccc2)c1 + [H]", "bond_dissociation_enthalpy_kj_per_mol": 473.8}
{"substituent": "H", "molecule": "COc1cccc(SC)c1", "product": "COc1[c]ccc(SC)c1 + [H]", "bond_dissociation_enthalpy_kj_per_mol": 473.8}
{"substituent": "vinyl", "molecule": "C=CCOc1cccc(SC)c1", "product": "C=CCOc1[c]ccc(SC)c1 + [H]", "bond_dissociation_enthalpy_kj_per_mol": 474.1}
{"substituent": "methyl", "molecule": "CCOc1cccc(SC)c1", "product": "CCOc1[c]ccc(SC)c1 + [H]", "bond_dissociation_enthalpy_kj_per_mol": 474.2}
{"substituent": "benzyl", "molecule": "CSc1cccc(OCCc2ccccc2)c1", "product": "CSc1cc[c]c(OCCc2ccccc2)c1 + [H]", "bond_dissociation_enthalpy_kj_per_mol": 474.2}
{"substituent": "ethyl", "molecule": "CCCOc1cccc(SC)c1", "product": "CCCOc1[c]ccc(SC)c1 + [H]", "bond_dissociation_enthalpy_kj_per_mol": 474.2}
{"substituent": "cyano", "molecule": "CSc1cccc(OCC#N)c1", "product": "CSc1cc[c]c(OCC#N)c1 + [H]", "bond_dissociation_enthalpy_kj_per_mol": 474.3}
{"substituent": "isopropyl", "molecule": "CSc1cccc(OCC(C)C)c1", "product": "CSc1cc[c]c(OCC(C)C)c1 + [H]", "bond_dissociation_enthalpy_kj_per_mol": 474.3}
{"substituent": "tert-butyl", "molecule": "CSc1cccc(OCC(C)(C)C)c1", "product": "CSc1cc[c]c(OCC(C)(C)C)c1 + [H]", "bond_dissociation_enthalpy_kj_per_mol": 474.3}
{"substituent": "nitro", "molecule": "CSc1cccc(OC[N+](=O)[O-])c1", "product": "CSc1cc[c]c(OC[N+](=O)[O-])c1 + [H]", "bond_dissociation_enthalpy_kj_per_mol": 474.4}
{"substituent": "methoxycarbonyl", "molecule": "COC(=O)COc1cccc(SC)c1", "product": "COC(=O)COc1[c]ccc(SC)c1 + [H]", "bond_dissociation_enthalpy_kj_per_mol": 474.4}
{"substituent": "ethynyl", "molecule": "C#CCOc1cccc(SC)c1", "product": "C#CCOc1[c]ccc(SC)c1 + [H]", "bond_dissociation_enthalpy_kj_per_mol": 474.5}
{"substituent": "trifluoromethyl", "molecule": "CSc1cccc(OCC(F)(F)F)c1", "product": "CSc1cc[c]c(OCC(F)(F)F)c1 + [H]", "bond_dissociation_enthalpy_kj_per_mol": 474.6}
{"substituent": "hydroxymethyl", "molecule": "CSc1cccc(OCCO)c1", "product": "CSc1cc[c]c(OCCO)c1 + [H]", "bond_dissociation_enthalpy_kj_per_mol": 474.7}
{"substituent": "bromo", "molecule": "CSc1cccc(OCBr)c1", "product": "CSc1cc[c]c(OCBr)c1 + [H]", "bond_dissociation_enthalpy_kj_per_mol": 475.2}
{"substituent": "chloro", "molecule": "CSc1cccc(OCCl)c1", "product": "CSc1cc[c]c(OCCl)c1 + [H]", "bond_dissociation_enthalpy_kj_per_mol": 475.5}
{"substituent": "acetoxy", "molecule": "CSc1cccc(OCOC(C)=O)c1", "product": "CSc1cc[c]c(OCOC(C)=O)c1 + [H]", "bond_dissociation_enthalpy_kj_per_mol": 476.0}
{"substituent": "acetyl", "molecule": "CSc1cccc(OCC(C)=O)c1", "product": "CSc1cc[c]c(OCC(C)=O)c1 + [H]", "bond_dissociation_enthalpy_kj_per_mol": 476.2}
{"substituent": "methoxy", "molecule": "COCOc1cccc(SC)c1", "product": "COCOc1[c]ccc(SC)c1 + [H]", "bond_dissociation_enthalpy_kj_per_mol": 477.2}
{"substituent": "hydroxy", "molecule": "CSc1cccc(OCO)c1", "product": "CSc1cc[c]c(OCO)c1 + [H]", "bond_dissociation_enthalpy_kj_per_mol": 477.4}
{"substituent": "carbamoyl", "molecule": "CSc1cccc(OCC(N)=O)c1", "product": "CSc1cc[c]c(OCC(N)=O)c1 + [H]", "bond_dissociation_enthalpy_kj_per_mol": 477.4}
{"substituent": "fluoro", "molecule": "CSc1cccc(OCF)c1", "product": "CSc1cc[c]c(OCF)c1 + [H]", "bond_dissociation_enthalpy_kj_per_mol": 477.7}
{"substituent": "methylsulfonyl", "molecule": "CSc1cccc(OCS(C)(=O)=O)c1", "product": "CSc1cc[c]c(OCS(C)(=O)=O)c1 + [H]", "bond_dissociation_enthalpy_kj_per_mol": 479.8}
{"substituent": "acetamido", "molecule": "CSc1cccc(OCNC(C)=O)c1", "product": "CSc1cc[c]c(OCNC(C)=O)c1 + [H]", "bond_dissociation_enthalpy_kj_per_mol": 481.9}